## Calculated conformers (isolated molecules, atoms numbered as in the SMILES, hydrogens last, from a machine-learned potential, ±0.4 kJ/mol)

### NCCOC(=O)[C@H](N)O

conformer: shape | relative energy (kJ/mol)
1: H10-N1-C2-C3 179°; N1-C2-C3-O4 65°; C2-C3-O4-C5 -160°; C3-O4-C5-O6 -4°; O4-C5-C7-N8 -75°; hydrogen bond O9-H···O6 2.10 Å | 0.0
2: H10-N1-C2-C3 58°; N1-C2-C3-O4 -63°; C2-C3-O4-C5 178°; C3-O4-C5-O6 -2°; O4-C5-C7-N8 -90°; hydrogen bond O9-H···O6 2.22 Å | 1.5
3: H10-N1-C2-C3 -177°; N1-C2-C3-O4 -65°; C2-C3-O4-C5 -179°; C3-O4-C5-O6 -1°; O4-C5-C7-N8 -69°; hydrogen bond O9-H···O6 2.18 Å | 8.3
4: H10-N1-C2-C3 63°; N1-C2-C3-O4 -64°; C2-C3-O4-C5 171°; C3-O4-C5-O6 4°; O4-C5-C7-N8 169°; hydrogen bond N8-H···O6 2.18 Å | 9.0
5: H10-N1-C2-C3 -57°; N1-C2-C3-O4 64°; C2-C3-O4-C5 -173°; C3-O4-C5-O6 -1°; O4-C5-C7-N8 -69°; hydrogen bond O9-H···O6 2.18 Å | 9.4

### NCOC(=O)[C@H](N)Br

1: H9-N1-C2-O3 62°; N1-C2-O3-C4 178°; C2-O3-C4-O5 4°; O3-C4-C6-N7 -152°; C4-C6-N7-H14 -172° | 0.0
2: H9-N1-C2-O3 -134°; N1-C2-O3-C4 -72°; C2-O3-C4-O5 2°; O3-C4-C6-N7 -152°; C4-C6-N7-H14 -172° | 6.9
3: H9-N1-C2-O3 100°; N1-C2-O3-C4 -70°; C2-O3-C4-O5 -4°; O3-C4-C6-N7 38°; C4-C6-N7-H14 -179° | 12.6
4: H9-N1-C2-O3 121°; N1-C2-O3-C4 179°; C2-O3-C4-O5 5°; O3-C4-C6-N7 -152°; C4-C6-N7-H14 -44° | 14.2

### NCOC(=O)[C@H](N)F

1: H9-N1-C2-O3 -61°; N1-C2-O3-C4 179°; C2-O3-C4-O5 2°; O3-C4-C6-N7 -149°; C4-C6-N7-H14 -47° | 0.0
2: H9-N1-C2-O3 61°; N1-C2-O3-C4 -179°; C2-O3-C4-O5 -1°; O3-C4-C6-N7 52°; C4-C6-N7-H14 177° | 2.7

### NCOC(=O)[C@H](N)O

1: H9-N1-C2-O3 61°; N1-C2-O3-C4 -178°; C2-O3-C4-O5 -2°; O3-C4-C6-N7 -89°; C4-C6-N7-H14 178°; hydrogen bond O8-H···O5 2.20 Å | 0.0
2: H9-N1-C2-O3 -62°; N1-C2-O3-C4 -176°; C2-O3-C4-O5 -3°; O3-C4-C6-N7 -84°; C4-C6-N7-H14 -65°; hydrogen bond O8-H···O5 2.15 Å | 0.1
3: H9-N1-C2-O3 -62°; N1-C2-O3-C4 179°; C2-O3-C4-O5 1°; O3-C4-C6-N7 -166°; C4-C6-N7-H14 -167° | 9.2
4: H9-N1-C2-O3 62°; N1-C2-O3-C4 179°; C2-O3-C4-O5 0°; O3-C4-C6-N7 -69°; C4-C6-N7-H14 -59°; hydrogen bond O8-H···O5 2.05 Å | 10.0
5: H9-N1-C2-O3 -61°; N1-C2-O3-C4 -179°; C2-O3-C4-O5 0°; O3-C4-C6-N7 131°; C4-C6-N7-H14 161° | 11.0

### NCOC(=O)[C@H](N)[N+](=O)[O-]

1: H11-N1-C2-O3 -63°; N1-C2-O3-C4 175°; C2-O3-C4-O5 3°; O3-C4-C6-N7 -133°; C4-C6-N7-H16 -171° | 0.0
2: H11-N1-C2-O3 62°; N1-C2-O3-C4 175°; C2-O3-C4-O5 5°; O3-C4-C6-N7 174°; C4-C6-N7-H16 123° | 9.8
3: H11-N1-C2-O3 -63°; N1-C2-O3-C4 170°; C2-O3-C4-O5 5°; O3-C4-C6-N7 173°; C4-C6-N7-H16 125° | 9.8
4: H11-N1-C2-O3 -66°; N1-C2-O3-C4 72°; C2-O3-C4-O5 -3°; O3-C4-C6-N7 6°; C4-C6-N7-H16 -16° | 16.1
5: H11-N1-C2-O3 -108°; N1-C2-O3-C4 -179°; C2-O3-C4-O5 3°; O3-C4-C6-N7 -168°; C4-C6-N7-H16 -46° | 19.1